Calculated bonds broken and formed (gas phase, 298.15 K, bond dissociation enthalpies in kcal/mol, machine-learned potential, ±0.5 kcal/mol):

O=[N+]([O-])c1cc(O)no1 + ClCl (chlorine) → O=[N+]([O-])c1onc(O)c1Cl + Cl (hydrogen chloride): ΔH -21.1 kcal/mol
  broken: C-H in O=[N+]([O-])c1cc(O)no1 124.2, Cl-Cl in ClCl (chlorine) 57.8
  formed: C-Cl in O=[N+]([O-])c1onc(O)c1Cl 100.1, H-Cl in Cl (hydrogen chloride) 103.0